Proton affinities, calculated (gas phase, 298.15 K, from a machine-learned potential, ±0.6 kcal/mol):

COC1(CC(=O)c2ccccc2)CCCCCC1:

ion formed,atom,proton affinity (kcal/mol)
COC1(CC(=[OH+])c2ccccc2)CCCCCC1,O,222.0

COCCC(=O)C=C[Si](C)(C)C:

ion formed,atom,proton affinity (kcal/mol)
COCCC(=[OH+])C=C[Si](C)(C)C,O,219.4